Bonds broken and formed, computed (gas phase, 298.15 K, bond dissociation enthalpies in kJ/mol, machine-learned potential, ±2 kJ/mol)

O=P(O)(O)C1CCCO1 + ClCl (chlorine) → Cl (hydrogen chloride) + O=P(O)(O)C1OCCC1Cl; broken H-C in O=P(O)(O)C1CCCO1 412, Cl-Cl in ClCl (chlorine) 242; formed H-Cl in Cl (hydrogen chloride) 431, C-Cl in O=P(O)(O)C1OCCC1Cl 348; ΔH 654 - 779 = -125 kJ/mol

C=CC(CC)OC#N + CCl (chloromethane) → CCC(C)OC#N + C=CCl (vinyl chloride); broken C-C in C=CC(CC)OC#N 426, C-Cl in CCl (chloromethane) 350; formed C-C in CCC(C)OC#N 389, C-Cl in C=CCl (vinyl chloride) 396; ΔH 776 - 785 = -9 kJ/mol

C#CCCC(C)Br + C (methane) → C#CCCC + CCBr (bromoethane); broken C-C in C#CCCC(C)Br 379, C-H in C (methane) 438; formed C-C in C#CCCC 379, C-H in CCBr (bromoethane) 413; ΔH 817 - 792 = 25 kJ/mol